# Bonds broken and formed (calculated, gas phase, 298.15 K, bond dissociation enthalpies in kJ/mol, machine-learned potential, ±1.9 kJ/mol)

Oc1cocc1S + Cl (hydrogen chloride) → Oc1c(S)coc1Cl + [H][H] (hydrogen)
Broken: C-H in Oc1cocc1S 508.6, Cl-H in Cl (hydrogen chloride) 431.1
Formed: C-Cl in Oc1c(S)coc1Cl 426.7, H-H in [H][H] (hydrogen) 435.4
ΔH = 939.7 - 862.1 = 77.6 kJ/mol